**Calculated geometry and vibrations (isolated molecules, Å, at the energy minimum)**

C[C@@]12NCC[C@@H]1CCC[C@@H]2CSc1c[nH]nn1, C12H20N4S:

Harmonic vibrations (cm^-1): 19, 22, 39, 48, 75, 131, 158, 184, 200, 214, 282, 288, 312, 334, 342, 369, 406, 431, 439, 487, 507, 555, 574, 637, 671, 685, 722, 741, 756, 788, 798, 819, 843, 876, 881, 925, 934, 946, 966, 983, 999, 1002, 1011, 1044, 1052, 1060, 1070, 1091, 1106, 1121, 1129, 1149, 1170, 1200, 1204, 1206, 1215, 1237, 1258, 1266, 1279, 1286, 1302, 1306, 1312, 1328, 1339, 1345, 1367, 1380, 1382, 1394, 1403, 1413, 1443, 1467, 1483, 1483, 1494, 1494, 1500, 1502, 1517, 1538, 1544, 3009, 3012, 3022, 3025, 3028, 3037, 3043, 3062, 3066, 3067, 3071, 3075, 3082, 3108, 3113, 3120, 3137, 3294, 3534, 3669
Zero-point energy: 842.5 kJ/mol
Entropy at 298.15 K (vibrations below 60 cm^-1 counted as 60): 533.2 J/(mol K)
Rotational constants (GHz): 0.811, 0.253, 0.238

37
C12H20N4S
C 1.097 -1.281 2.873
H 0.058 0.781 -5.828
C 1.913 0.004 2.637
N 0.526 -0.628 -4.449
H -2.017 -1.651 0.057
H 1.295 -1.873 -0.718
H 0.012 -2.270 1.424
H -2.130 0.348 1.353
H -0.695 -1.982 -1.068
C 1.132 0.750 1.550
H 2.922 -0.236 2.305
C -1.379 -1.215 -0.714
H -2.181 1.151 -4.602
H 1.750 -2.157 2.877
C 0.075 1.650 2.185
C -1.322 -0.473 -3.312
H -2.418 1.231 -0.144
S -2.506 -0.858 -2.089
H 0.579 -1.257 3.832
C -0.952 2.127 1.174
N -0.117 -1.108 -3.423
H -0.441 1.091 2.971
C -1.421 0.445 -4.330
H -0.234 0.566 -1.010
H 1.788 1.356 0.921
C 0.541 -0.407 0.718
C -1.643 0.922 0.559
H 2.495 -1.320 0.444
C -0.655 0.013 -0.163
N 0.106 -1.329 1.780
H -1.682 2.782 1.651
C 1.646 -1.005 -0.162
H 2.002 0.604 3.543
H 1.999 -0.274 -0.891
H 0.578 2.491 2.667
N -0.261 0.298 -5.008
H -0.460 2.713 0.390

C[C@@]12NCC[C@H]1CCC[C@H]2CSc1c[nH]nn1, C12H20N4S:

Harmonic vibrations (cm^-1): 20, 39, 57, 108, 121, 132, 172, 194, 223, 254, 260, 268, 298, 336, 373, 383, 401, 446, 468, 485, 512, 537, 584, 610, 669, 679, 718, 735, 769, 772, 808, 811, 842, 874, 878, 894, 920, 948, 962, 985, 998, 1002, 1016, 1040, 1060, 1064, 1070, 1101, 1114, 1131, 1133, 1157, 1172, 1190, 1199, 1212, 1223, 1241, 1253, 1268, 1279, 1281, 1297, 1309, 1316, 1346, 1347, 1355, 1364, 1378, 1380, 1395, 1410, 1414, 1462, 1478, 1488, 1489, 1491, 1498, 1508, 1513, 1518, 1526, 1539, 2974, 3020, 3024, 3032, 3033, 3047, 3051, 3057, 3060, 3070, 3073, 3081, 3089, 3109, 3121, 3127, 3135, 3294, 3498, 3667
Zero-point energy: 844.2 kJ/mol
Entropy at 298.15 K (vibrations below 60 cm^-1 counted as 60): 521.6 J/(mol K)
Rotational constants (GHz): 0.703, 0.287, 0.248

37
C12H20N4S
C -3.905 2.069 -1.655
H -0.741 -1.834 1.958
C 1.399 -0.127 2.041
H 3.445 -0.710 -1.431
N 1.318 1.287 0.091
H 1.790 -2.652 1.036
H 1.835 -3.143 -0.647
H -1.481 0.496 2.356
H -0.875 -0.114 -0.552
C 2.969 -0.433 -0.492
C -1.417 0.775 1.304
N -3.223 2.703 -2.635
H 2.473 0.050 2.078
C -2.930 1.736 -0.744
H -0.524 -2.694 -0.958
C -0.947 -1.694 0.893
S -3.145 0.914 0.783
C -0.618 -0.249 0.503
H 2.823 1.587 -1.357
C 1.570 -1.016 -0.352
H -2.017 -1.863 0.759
C 1.350 -2.460 0.054
H 3.407 1.564 0.297
N -1.918 2.763 -2.374
H 3.617 -0.771 0.317
H -0.962 1.761 1.235
H -0.370 -3.726 0.450
H 0.713 1.552 -0.679
C 0.890 -0.022 0.602
H -3.571 3.107 -3.486
H -4.967 1.917 -1.679
N -1.730 2.177 -1.221
C -0.161 -2.723 0.074
C 2.705 1.095 -0.393
H 1.065 -0.871 -1.316
H 1.205 -1.096 2.495
H 0.927 0.645 2.646

C[C@@]12NCC[C@@H]1CO[C@@H](Cc1cncnn1)[C@@H]2C#N, C13H17N5O:

Harmonic vibrations (cm^-1): 28, 40, 53, 71, 110, 118, 126, 190, 196, 216, 247, 268, 298, 318, 340, 368, 382, 399, 406, 461, 468, 500, 534, 542, 610, 641, 675, 678, 752, 779, 798, 809, 830, 847, 884, 928, 929, 941, 964, 983, 994, 999, 1002, 1025, 1036, 1045, 1058, 1084, 1094, 1108, 1136, 1150, 1159, 1169, 1201, 1208, 1213, 1241, 1250, 1269, 1282, 1290, 1292, 1300, 1316, 1328, 1359, 1362, 1380, 1388, 1396, 1413, 1416, 1428, 1447, 1454, 1482, 1498, 1501, 1504, 1513, 1543, 1562, 1616, 2288, 3014, 3018, 3026, 3032, 3064, 3066, 3068, 3074, 3082, 3107, 3110, 3115, 3120, 3124, 3182, 3208, 3533
Zero-point energy: 786.4 kJ/mol
Entropy at 298.15 K (vibrations below 60 cm^-1 counted as 60): 539.2 J/(mol K)
Rotational constants (GHz): 0.722, 0.263, 0.234

36
C13H17N5O
N 0.531 -2.492 -0.184
H 2.422 -1.479 1.605
H -1.235 -2.833 2.378
C 0.159 2.782 -1.192
C -0.038 0.288 -1.342
C 0.313 1.581 -2.073
C -0.297 -3.484 0.518
H 1.339 1.527 -2.434
C 2.276 -0.342 -0.815
H -0.772 -4.143 -0.207
H -1.911 3.185 -1.681
N 3.296 -0.615 -1.288
H -2.835 -0.529 0.096
H 1.283 -0.440 2.471
C 0.963 -0.062 -0.233
H -1.823 -1.513 -0.981
H 0.285 -4.108 1.200
H 1.070 0.807 0.421
H 1.474 -2.822 -0.341
C -1.325 -2.646 1.310
N 1.094 4.195 0.356
C -0.069 4.829 0.395
O -1.320 0.473 -0.779
H -0.064 -0.540 -2.058
C -0.981 -1.189 0.974
H -0.353 1.673 -2.931
C -1.811 -0.731 -0.215
N 1.209 3.144 -0.462
C -1.050 3.486 -1.098
H -2.350 -2.884 1.027
C 0.509 -1.268 0.616
C 1.373 -1.349 1.874
H -0.118 5.676 1.064
H -1.143 -0.511 1.812
H 1.076 -2.194 2.495
N -1.176 4.528 -0.300

C[C@@]12NCCC[C@H]1C[C@H](C(=O)O)NCN2, C10H19N3O2:

Harmonic vibrations (cm^-1): 72, 87, 112, 164, 190, 226, 242, 271, 294, 301, 324, 348, 367, 381, 388, 419, 462, 483, 500, 508, 533, 572, 592, 648, 658, 702, 732, 796, 818, 846, 864, 891, 902, 935, 949, 972, 991, 1026, 1037, 1058, 1091, 1113, 1129, 1144, 1159, 1165, 1181, 1189, 1204, 1230, 1236, 1270, 1276, 1289, 1306, 1311, 1322, 1341, 1371, 1379, 1383, 1388, 1401, 1406, 1413, 1425, 1472, 1479, 1485, 1489, 1494, 1503, 1508, 1513, 1530, 1545, 1805, 2966, 2972, 3021, 3023, 3036, 3038, 3042, 3047, 3053, 3069, 3080, 3088, 3091, 3115, 3140, 3484, 3554, 3607, 3762
Zero-point energy: 794.3 kJ/mol
Entropy at 298.15 K (vibrations below 60 cm^-1 counted as 60): 470.4 J/(mol K)
Rotational constants (GHz): 1.054, 0.482, 0.420

34
C10H19N3O2
C -0.862 -0.060 0.194
H 1.789 -1.507 -0.485
H -1.101 -1.031 -0.247
H 0.055 -2.052 3.357
H 2.858 0.834 -0.872
C -0.101 -1.166 2.741
H -1.490 -1.732 -3.362
H 1.532 1.743 -2.754
C 0.616 -0.195 0.596
C -1.097 1.007 -0.867
H -2.143 0.946 -1.171
N 1.318 -0.626 -0.613
C 2.054 0.316 -1.408
H 1.199 1.903 0.468
C -1.569 -1.029 2.376
C 1.211 1.086 1.186
N 0.711 -1.320 1.534
H -1.902 -1.956 1.904
H 2.497 -0.258 -2.225
C -1.772 0.127 1.403
O -1.519 -0.967 -2.772
H -2.813 0.170 1.075
H -0.649 1.715 -2.805
H -1.560 1.079 1.898
N 1.145 1.360 -1.903
C -0.233 0.955 -2.136
H 2.244 0.902 1.485
H 0.199 -0.297 3.343
H 1.684 -1.414 1.806
H 0.657 1.398 2.070
H -0.948 2.001 -0.439
O 0.492 -0.715 -3.720
C -0.341 -0.331 -2.940
H -2.158 -0.886 3.283

C[C@@]12NCCC[C@@H]1C[C@H]1CCC[C@@H]1[C@@H]2[C@H](O)Cl, C14H24ClNO:

Harmonic vibrations (cm^-1): 60, 66, 92, 96, 131, 174, 200, 228, 239, 250, 278, 284, 296, 321, 347, 359, 395, 411, 454, 471, 509, 528, 548, 588, 615, 639, 674, 701, 763, 772, 803, 815, 853, 871, 881, 904, 916, 923, 942, 959, 979, 986, 1018, 1026, 1041, 1051, 1066, 1071, 1082, 1105, 1128, 1134, 1144, 1151, 1175, 1187, 1194, 1208, 1212, 1239, 1250, 1256, 1273, 1281, 1293, 1296, 1314, 1316, 1326, 1331, 1334, 1342, 1354, 1369, 1372, 1385, 1394, 1399, 1401, 1412, 1413, 1415, 1474, 1489, 1492, 1494, 1498, 1502, 1511, 1513, 1520, 1525, 1578, 2986, 2999, 3008, 3014, 3022, 3029, 3040, 3043, 3047, 3058, 3059, 3062, 3064, 3087, 3089, 3097, 3099, 3102, 3106, 3115, 3120, 3132, 3205, 3514
Zero-point energy: 973.6 kJ/mol
Entropy at 298.15 K (vibrations below 60 cm^-1 counted as 60): 515.7 J/(mol K)
Rotational constants (GHz): 0.557, 0.405, 0.294

41
C14H24ClNO
C 0.762 -1.225 -1.124
C 1.461 -1.240 1.331
H -1.092 2.889 -2.113
H -2.061 -1.292 -1.018
N -1.100 -0.560 2.177
Cl -0.736 3.552 1.042
O 0.406 1.550 2.321
H -0.829 -1.704 3.888
C 1.183 0.525 -2.983
H 1.167 2.624 -3.664
H 1.438 -2.583 3.049
H -2.092 -0.511 2.374
H 2.253 0.561 -3.187
H -0.235 0.835 2.561
H -0.285 1.729 -4.055
C 0.476 1.872 -3.288
C -0.908 -0.543 0.697
H 1.027 2.128 0.510
H -1.196 0.459 -1.816
C -0.416 0.982 -1.252
H 1.815 -0.211 1.324
C 0.106 1.903 1.040
H 1.675 0.700 -0.897
H 2.296 -1.867 1.016
C 0.319 -1.415 0.332
C 0.891 0.235 -1.507
H 1.703 -1.759 -1.275
H 0.767 -0.273 -3.601
H -0.863 -2.665 2.417
H -3.032 -0.552 0.253
H -0.012 -2.455 0.418
C -0.810 0.950 0.229
C -0.181 2.311 -1.967
H 0.506 2.937 -1.397
H -1.821 1.347 0.342
H 0.032 -1.688 -1.795
C 1.010 -1.625 2.754
H 1.362 -0.879 3.466
C -0.510 -1.720 2.847
C -2.153 -1.169 0.059
H -2.321 -2.156 0.493

C[C@@]12NCCCC[C@@H]1CS[C@]2(O)C(F)(F)F, C10H16F3NOS:

Harmonic vibrations (cm^-1): 47, 72, 87, 133, 163, 216, 219, 244, 257, 274, 288, 297, 313, 328, 337, 359, 385, 396, 412, 464, 483, 514, 523, 551, 566, 585, 611, 683, 723, 768, 775, 829, 855, 863, 891, 921, 950, 976, 984, 987, 1031, 1060, 1071, 1116, 1135, 1143, 1154, 1163, 1183, 1199, 1212, 1219, 1251, 1254, 1284, 1306, 1309, 1343, 1350, 1359, 1383, 1384, 1396, 1401, 1408, 1416, 1476, 1485, 1492, 1496, 1505, 1508, 1520, 1527, 3026, 3027, 3031, 3038, 3058, 3064, 3065, 3078, 3083, 3086, 3089, 3137, 3143, 3166, 3599, 3805
Zero-point energy: 690.0 kJ/mol
Entropy at 298.15 K (vibrations below 60 cm^-1 counted as 60): 503.0 J/(mol K)
Rotational constants (GHz): 0.820, 0.402, 0.384

32
C10H16F3NOS
C 0.014 -0.234 -1.929
H 0.798 0.851 3.531
F -1.146 0.075 -3.957
C -0.014 -2.251 -0.379
H -2.467 1.243 0.812
F -1.927 -1.419 -2.616
C 1.594 1.227 -0.394
C 1.248 -0.153 0.192
S 0.670 1.456 -1.939
H 2.659 1.304 -0.597
C -1.400 1.023 0.840
F -2.206 0.667 -2.183
C -0.047 -0.721 -0.436
C 1.271 -0.178 1.729
H -2.065 -0.661 -0.145
O 0.859 -1.115 -2.637
H 2.318 -0.189 2.040
H -0.919 1.792 0.229
H -1.417 0.267 2.821
C -1.337 -0.221 -2.664
H 1.312 2.044 0.262
H 2.029 -0.832 -0.152
H 0.080 -2.548 0.663
H 1.168 -0.648 -3.420
N -1.228 -0.321 0.299
C 0.584 0.973 2.468
H 0.811 -2.660 -0.952
H -1.266 2.018 2.738
C -0.926 1.083 2.287
H 0.843 -1.125 2.063
H -0.943 -2.668 -0.761
H 1.052 1.919 2.188